# Calculated tautomers (gas phase, 298.15 K, ±1.5 kJ/mol)

tautomer A	tautomer B	ΔH (A to B) (kJ/mol)	ΔG (A to B) (kJ/mol)
OC(O)=C1CCNN1	O=C(O)C1CCNN1	-99	-97